## Computed isomers (gas phase, 298.15 K)

### C9H13N5OS (±0.011 eV)

isomer: relative enthalpy (eV)
Cc1cc2c(nn1)[C@H](SCNN)[C@@]2(N)C=O: 0.004
Cc1cc2c(nn1)[C@H](SCNN)[C@]2(N)C=O: 0.000

### C14H20FNO2S (±0.013 eV)

COc1cncc([C@H](S)OC[C@H]2CCCC[C@@H]2F)c1: 0.017
COc1cncc([C@H](S)OC[C@@H]2CCCC[C@@H]2F)c1: 0.032
COc1cncc([C@H](S)OC[C@@H]2CCCC[C@H]2F)c1: 0.026
COc1cncc([C@H](S)OC[C@H]2CCCC[C@H]2F)c1: 0.000

### C12H11F3O3 (±0.012 eV)

O=C1OC[C@H](OC(F)(F)F)[C@H]1Cc1ccccc1: 0.000
O=C1OC[C@H](OC(F)(F)F)[C@@H]1Cc1ccccc1: 0.029

### C7H7NO3S (±0.02 eV)

COC(=O)c1csnc1CC=O: 1.209
C=C/C=C(/C(=O)C#N)S(C)(=O)=O: 3.258
NC(=O)c1ccc(CC(=O)O)s1: 0.000
O=C(O)C/C(=N/O)c1cccs1: 2.072
Cc1ncoc1C#CS(C)(=O)=O: 3.698
CS(=O)(=O)c1ncccc1C=O: 1.916
O=[N+]([O-])[C@H]1CCc2cc(O)sc21: 4.009
O=[N+]([O-])/C=C/[C@H](O)c1cccs1: 4.614
CS(=O)(=O)c1cccnc1C=O: 1.961
COC(=O)c1nc(C(C)=O)cs1: 0.941
CS(=O)(=O)c1ccc(C=O)cn1: 1.847
CC(=O)N(C(=O)O)c1cccs1: 0.223

### C10H13NO (±0.01 eV)

Nc1cccc(/C=C\CCO)c1: 0.113
Nc1cccc(/C=C/CCO)c1: 0.000

### C7H11F2NO3S (±0.01 eV)

O=C(CO)[C@H]1CCS[C@@]1(NO)C(F)F: 0.145
O=C(CO)[C@H]1CCS[C@]1(NO)C(F)F: 0.000

### C5H6O3 (±0.008 eV)

O=CC(=O)/C=C\CO: 0.053
O=CC(=O)/C=C/CO: 0.000

### C17H21BrN4O (±0.014 eV)

NC/C(=C/[C@H]1CC[C@@H](Br)C1)c1cc(NN)c2c[nH]cc2c1C=O: 0.009
NC/C(=C/[C@H]1CC[C@H](Br)C1)c1cc(NN)c2c[nH]cc2c1C=O: 0.000
NC/C(=C\[C@H]1CC[C@H](Br)C1)c1cc(NN)c2c[nH]cc2c1C=O: 0.029
NC/C(=C\[C@H]1CC[C@@H](Br)C1)c1cc(NN)c2c[nH]cc2c1C=O: 0.053